Tautomers, computed (gas phase, 298.15 K, machine-learned potential, ±0.4 kcal/mol)

tautomer A: tautomer B | ΔH (A to B) (kcal/mol) | ΔG (A to B) (kcal/mol) | B at equilibrium (%)
- O=Cc1ncc(O)cn1: O=CC1=NCC(=O)C=N1 | 21.4 | 20.7 | <1
- O=Cc1ncc(O)cn1: O=CC1N=CC(=O)C=N1 | 24.4 | 23.7 | <1
- O=Cc1ncc(O)cn1: O=C1C=NC(=CO)N=C1 | 10.2 | 10.7 | <1
- OCc1cnc(O)nc1: O=c1ncc(CO)c[nH]1 | 2.8 | 2.6 | 1
- OCc1ncc(O)cn1: O=C1C=NC(CO)=NC1 | 19.0 | 18.8 | <1
- OCc1ncc(S)cn1: OCC1=NCC(=S)C=N1 | 25.1 | 26.0 | <1
- Oc1cnc(Br)nc1: O=C1C=NC(Br)=NC1 | 20.6 | 20.0 | <1
- Oc1cnc(F)nc1: O=C1C=NC(F)=NC1 | 20.3 | 19.6 | <1